# Computed isomers of CH4N2O (isolated molecules, 298.15 K, ±0.14 kcal/mol)

isomer	ΔH relative to the lowest isomer listed (kcal/mol)
N/N=C/O	3.2
N/N=C\O	0.0